Computed effects of one substituent (isolated molecules, 298.15 K, ±0.03 eV):

**Bond dissociation enthalpy**

substituent	molecule	product	bond dissociation enthalpy (eV)
phenyl	c1ccc(C2CN(c3ccccc3)CCO2)cc1	[CH]1CN(c2ccccc2)CC(c2ccccc2)O1 + [H]	4.072
hydroxy	OC1CN(c2ccccc2)CCO1	OC1CN(c2ccccc2)C[CH]O1 + [H]	4.192
dimethylamino	CN(C)C1CN(c2ccccc2)CCO1	CN(C)C1CN(c2ccccc2)C[CH]O1 + [H]	4.198
amino	NC1CN(c2ccccc2)CCO1	NC1CN(c2ccccc2)C[CH]O1 + [H]	4.212
isopropyl	CC(C)C1CN(c2ccccc2)CCO1	CC(C)C1CN(c2ccccc2)C[CH]O1 + [H]	4.216
methoxy	COC1CN(c2ccccc2)CCO1	COC1CN(c2ccccc2)C[CH]O1 + [H]	4.220
aminomethyl	NCC1CN(c2ccccc2)CCO1	NCC1CN(c2ccccc2)C[CH]O1 + [H]	4.222
vinyl	C=CC1CN(c2ccccc2)CCO1	C=CC1CN(c2ccccc2)C[CH]O1 + [H]	4.223
methoxycarbonyl	COC(=O)C1CN(c2ccccc2)CCO1	COC(=O)C1CN(c2ccccc2)C[CH]O1 + [H]	4.224
mercapto	SC1CN(c2ccccc2)CCO1	SC1CN(c2ccccc2)C[CH]O1 + [H]	4.226
ethynyl	C#CC1CN(c2ccccc2)CCO1	C#CC1CN(c2ccccc2)C[CH]O1 + [H]	4.229
formyl	O=CC1CN(c2ccccc2)CCO1	O=CC1CN(c2ccccc2)C[CH]O1 + [H]	4.236
acetyl	CC(=O)C1CN(c2ccccc2)CCO1	CC(=O)C1CN(c2ccccc2)C[CH]O1 + [H]	4.237
acetamido	CC(=O)NC1CN(c2ccccc2)CCO1	CC(=O)NC1CN(c2ccccc2)C[CH]O1 + [H]	4.242
methylthio	CSC1CN(c2ccccc2)CCO1	CSC1CN(c2ccccc2)C[CH]O1 + [H]	4.244
carbamoyl	NC(=O)C1CN(c2ccccc2)CCO1	NC(=O)C1CN(c2ccccc2)C[CH]O1 + [H]	4.247
trifluoromethyl	FC(F)(F)C1CN(c2ccccc2)CCO1	FC(F)(F)C1CN(c2ccccc2)C[CH]O1 + [H]	4.249
methylsulfonyl	CS(=O)(=O)C1CN(c2ccccc2)CCO1	CS(=O)(=O)C1CN(c2ccccc2)C[CH]O1 + [H]	4.251
fluoro	FC1CN(c2ccccc2)CCO1	FC1CN(c2ccccc2)C[CH]O1 + [H]	4.301
chloro	ClC1CN(c2ccccc2)CCO1	ClC1CN(c2ccccc2)C[CH]O1 + [H]	4.322

**Proton affinity**

substituent	molecule	product	proton affinity (eV)
fluoro	O=CC(O)C(=O)OCF	O=CC(O)C(=O)[OH+]CF	7.518
chloro	O=CC(O)C(=O)OCCl	O=CC(O)C(=O)[OH+]CCl	7.555
bromo	O=CC(O)C(=O)OCBr	O=CC(O)C(=O)[OH+]CBr	7.565
methoxy	COCOC(=O)C(O)C=O	COC[OH+]C(=O)C(O)C=O	7.798
ethynyl	C#CCOC(=O)C(O)C=O	C#CC[OH+]C(=O)C(O)C=O	7.806
carboxy	O=CC(O)C(=O)OCC(=O)O	O=CC(O)C(=O)[OH+]CC(=O)O	7.872
methoxycarbonyl	COC(=O)COC(=O)C(O)C=O	COC(=O)C[OH+]C(=O)C(O)C=O	7.966
hydroxymethyl	O=CC(O)C(=O)OCCO	O=CC(O)C(=O)[OH+]CCO	7.993
acetyl	CC(=O)COC(=O)C(O)C=O	CC(=O)C[OH+]C(=O)C(O)C=O	8.029
isopropyl	CC(C)COC(=O)C(O)C=O	CC(C)C[OH+]C(=O)C(O)C=O	8.091
tert-butyl	CC(C)(C)COC(=O)C(O)C=O	CC(C)(C)C[OH+]C(=O)C(O)C=O	8.138
cyclopropyl	O=CC(O)C(=O)OCC1CC1	O=CC(O)C(=O)[OH+]CC1CC1	8.185
phenyl	O=CC(O)C(=O)OCc1ccccc1	O=CC(O)C(=O)[OH+]Cc1ccccc1	8.189

substituent	molecule	product	proton affinity (eV)
nitro	CCC(NC(=O)c1ccccc1)[N+](=O)[O-]	CCC(NC(=[OH+])c1ccccc1)[N+](=O)[O-]	9.128
fluoro	CCC(F)NC(=O)c1ccccc1	CCC(F)NC(=[OH+])c1ccccc1	9.229
trifluoromethyl	CCC(NC(=O)c1ccccc1)C(F)(F)F	CCC(NC(=[OH+])c1ccccc1)C(F)(F)F	9.231
chloro	CCC(Cl)NC(=O)c1ccccc1	CCC(Cl)NC(=[OH+])c1ccccc1	9.255
bromo	CCC(Br)NC(=O)c1ccccc1	CCC(Br)NC(=[OH+])c1ccccc1	9.258
methylsulfonyl	CCC(NC(=O)c1ccccc1)S(C)(=O)=O	CCC(NC(=[OH+])c1ccccc1)S(C)(=O)=O	9.323
mercapto	CCC(S)NC(=O)c1ccccc1	CCC(S)NC(=[OH+])c1ccccc1	9.358
formyl	CCC(C=O)NC(=O)c1ccccc1	CCC(C=O)NC(=[OH+])c1ccccc1	9.425
methoxy	CCC(NC(=O)c1ccccc1)OC	CCC(NC(=[OH+])c1ccccc1)OC	9.449
ethynyl	C#CC(CC)NC(=O)c1ccccc1	C#CC(CC)NC(=[OH+])c1ccccc1	9.464
carboxy	CCC(NC(=O)c1ccccc1)C(=O)O	CCC(NC(=[OH+])c1ccccc1)C(=O)O	9.465
methoxycarbonyl	CCC(NC(=O)c1ccccc1)C(=O)OC	CCC(NC(=[OH+])c1ccccc1)C(=O)OC	9.493
H	CCCNC(=O)c1ccccc1	CCCNC(=[OH+])c1ccccc1	9.518
vinyl	C=CC(CC)NC(=O)c1ccccc1	C=CC(CC)NC(=[OH+])c1ccccc1	9.559
cyclopropyl	CCC(NC(=O)c1ccccc1)C1CC1	CCC(NC(=[OH+])c1ccccc1)C1CC1	9.630
tert-butyl	CCC(NC(=O)c1ccccc1)C(C)(C)C	CCC(NC(=[OH+])c1ccccc1)C(C)(C)C	9.652
carbamoyl	CCC(NC(=O)c1ccccc1)C(N)=O	CCC(NC(=[OH+])c1ccccc1)C(N)=O	9.760
aminomethyl	CCC(CN)NC(=O)c1ccccc1	CCC(CN)NC(=[OH+])c1ccccc1	9.785
amino	CCC(N)NC(=O)c1ccccc1	CCC(N)NC(=[OH+])c1ccccc1	9.835
acetamido	CCC(NC(C)=O)NC(=O)c1ccccc1	CCC(NC(C)=O)NC(=[OH+])c1ccccc1	10.022